Isomers, computed (gas phase, 298.15 K):

C10H13Cl (±0.5 kcal/mol)

isomer	ΔH relative to the lowest isomer listed (kcal/mol)
C#C[C@H](C=C)C[C@@H](C=C)CCl	77.0
C=C[C@H](Cl)C[C@@H](C#CC)C=C	71.9
C#CC[C@H]1C=CCC[C@@H]1CCl	54.6
CC#C[C@H]1CCC=C[C@@H]1CCl	50.7
CC(C)(CCl)c1ccccc1	4.8
CC(C)(Cl)Cc1ccccc1	0.0

C8H12N2O2 (±0.2 kcal/mol)

isomer	ΔH relative to the lowest isomer listed (kcal/mol)
COC(=O)[C@H]1CCC[C@@H](C#N)N1	0.7
COC(=O)[C@H]1CCC[C@H](C#N)N1	0.0

C10H15NO4S (±0.7 kcal/mol)

isomer	ΔH relative to the lowest isomer listed (kcal/mol)
O=S(=O)(c1ncco1)C1CCCOCCC1	51.3
O=C[C@H]1CO[C@H]2OCO[C@H]3SCNC[C@@]23C1	39.1
O=C([C@H]1CC[C@@](O)(C(=O)O)C1)[C@@H]1CNCS1	0.0

C9H17ClSSi (±0.2 kcal/mol)

isomer	ΔH relative to the lowest isomer listed (kcal/mol)
C=C[C@H](CCl)S/C=C\[Si](C)(C)C	1.1
C=C[C@H](CCl)S/C=C/[Si](C)(C)C	0.0

C14H24BrF3NO2P (±0.3 kcal/mol)

isomer	ΔH relative to the lowest isomer listed (kcal/mol)
COCN[C@]1(C(F)(F)F)C[C@H](C)[C@H](P(C)C)C[C@]1(Br)C(C)=O	5.5
COCN[C@]1(C(F)(F)F)C[C@H](C)[C@H](P(C)C)C[C@@]1(Br)C(C)=O	5.4
COCN[C@]1(C(F)(F)F)C[C@@H](C)[C@H](P(C)C)C[C@]1(Br)C(C)=O	1.1
COCN[C@]1(C(F)(F)F)C[C@H](C)[C@@H](P(C)C)C[C@@]1(Br)C(C)=O	0.0

C11H13FO (±0.6 kcal/mol)

isomer	ΔH relative to the lowest isomer listed (kcal/mol)
CO[C@H]1CC[C@@H]1c1ccc(F)cc1	7.0
OC[C@H]1CC[C@@H]1c1ccc(F)cc1	0.0

C6H8BrNO (±0.19 kcal/mol)

isomer	ΔH relative to the lowest isomer listed (kcal/mol)
C=C(Br)/C=C\NC(C)=O	0.6
C=C(Br)/C=C/NC(C)=O	0.0

C9H15NO4S (±0.2 kcal/mol)

isomer	ΔH relative to the lowest isomer listed (kcal/mol)
CC(=O)N[C@H]1CCC(=O)[C@@H](S(C)(=O)=O)C1	1.4
CC(=O)N[C@H]1CCC(=O)[C@H](S(C)(=O)=O)C1	0.0